**Computed binding of pairs of molecules (isolated molecules, best geometry found, against the relaxed molecules far apart, ±0.4 kJ/mol)**

pair: interaction energy (kJ/mol)
C=C with CS(C)=O: -13
SN1CCCO1 with C=C: -12

16
C=C and CS(C)=O, interaction energy -13 kJ/mol
C 0.500 -0.174 -2.799
C 0.665 1.113 -2.496
H 0.832 -0.951 -2.124
H 0.043 -0.486 -3.728
H 0.346 1.892 -3.174
H 1.128 1.406 -1.563
C -1.242 0.149 0.662
S 0.341 -0.655 0.917
C 0.170 -0.866 2.691
O 1.383 0.381 0.715
H -1.299 0.400 -0.394
H -2.045 -0.535 0.932
H -1.272 1.053 1.268
H 0.016 0.111 3.145
H 1.098 -1.303 3.048
H -0.664 -1.535 2.900

19
SN1CCCO1 and C=C, interaction energy -12 kJ/mol
S -1.311 -2.227 -0.539
N -0.196 -1.071 -0.035
C 1.011 -1.578 0.628
C 1.960 -0.383 0.544
C 1.349 0.441 -0.606
O 0.372 -0.405 -1.203
H -0.479 -3.073 -1.188
H 0.754 -1.876 1.641
H 1.408 -2.439 0.081
H 1.968 0.189 1.468
H 2.975 -0.705 0.327
H 0.870 1.346 -0.231
H 2.058 0.691 -1.390
C -2.112 1.846 0.750
C -2.134 1.855 -0.581
H -1.620 1.049 1.289
H -2.587 2.626 1.328
H -2.629 2.644 -1.130
H -1.657 1.071 -1.153